One bond to hydrogen stretched or pressed: calculated positions (Å) and forces (kJ/mol/Å, ±0.9); atoms in the order of the SMILES, hydrogens last

molecule             bond    relaxed length (Å)  length (Å)  force on H, away from its neighbour (kJ/mol/Å)  energy above the relaxed shape (kJ/mol)
COCN(C)C(=O)C[SiH3]  C1–H12  1.092               0.961       604.3                                           34.7

## COCN(C)C(=O)C[SiH3]

22
positions, forces
C 2.410 0.017 -1.285 378.6 -414.9 -116.4
O 2.575 -0.820 -0.153 4.4 -13.0 11.9
C 1.404 -1.523 0.168 1.7 1.9 -2.2
N 0.364 -0.662 0.685 0.3 -0.7 -2.8
C 0.667 0.026 1.927 -2.3 0.1 1.2
C -0.684 -0.317 -0.122 0.1 1.8 4.8
O -0.842 -0.808 -1.233 0.8 -1.5 -3.6
C -1.677 0.696 0.401 -0.6 1.0 -0.2
Si -2.975 1.019 -0.922 -0.2 0.3 -0.3
H 2.065 -0.558 -2.147 8.9 -6.3 -3.6
H 3.380 0.455 -1.495 6.1 -7.7 -4.2
H 1.776 0.719 -1.114 -399.4 439.2 113.0
H 0.997 -2.040 -0.700 0.1 0.1 0.4
H 1.691 -2.231 0.941 0.1 -0.6 1.1
H 1.239 0.940 1.759 0.5 0.9 0.1
H -0.244 0.270 2.464 0.3 0.0 0.4
H 1.266 -0.636 2.548 0.5 -0.1 -0.4
H -1.171 1.624 0.675 0.6 1.0 0.6
H -2.149 0.328 1.315 -0.7 -0.9 0.3
H -3.908 2.029 -0.373 0.4 -0.2 0.1
H -2.356 1.574 -2.135 0.0 0.2 -0.3
H -3.740 -0.199 -1.226 -0.4 -0.5 0.1